**Conformers (calculated, gas phase, atoms numbered as in the SMILES, hydrogens last, machine-learned potential, ±0.1 kcal/mol)**

**O=C(Nc1ccccc1C(=O)O)c1ncns1**

conformer  shape                                                                                                                          relative energy (kcal/mol)
1          O1-C2-N3-C4 0°; C2-N3-C4-C5 0°; C8-C9-C10-O11 180°; C9-C10-O12-H23 -180°; O1-C2-C13-N14 180°; hydrogen bond N3-H···O11 1.85 Å  0.00
2          O1-C2-N3-C4 0°; C2-N3-C4-C5 0°; C8-C9-C10-O11 -1°; C9-C10-O12-H23 180°; O1-C2-C13-N14 180°                                     2.71
3          O1-C2-N3-C4 0°; C2-N3-C4-C5 1°; C8-C9-C10-O11 179°; C9-C10-O12-H23 -180°; O1-C2-C13-N14 -1°; hydrogen bond N3-H···O11 1.79 Å   5.97
4          O1-C2-N3-C4 -7°; C2-N3-C4-C5 -133°; C8-C9-C10-O11 32°; C9-C10-O12-H23 180°; O1-C2-C13-N14 176°                                 6.80

**C#CCC(=O)O[C@@H](C=C)NC(C)=O**

conformer  shape                                                                                      relative energy (kcal/mol)
1          C2-C3-C4-O5 -121°; C3-C4-O6-C7 179°; C4-O6-C7-C8 90°; O6-C7-C8-C9 6°; O6-C7-N10-C11 78°    0.00
2          C2-C3-C4-O5 -115°; C3-C4-O6-C7 178°; C4-O6-C7-C8 82°; O6-C7-C8-C9 137°; O6-C7-N10-C11 83°  0.72
3          C2-C3-C4-O5 -11°; C3-C4-O6-C7 173°; C4-O6-C7-C8 93°; O6-C7-C8-C9 3°; O6-C7-N10-C11 78°     0.83
4          C2-C3-C4-O5 140°; C3-C4-O6-C7 178°; C4-O6-C7-C8 83°; O6-C7-C8-C9 135°; O6-C7-N10-C11 86°   1.06
5          C2-C3-C4-O5 142°; C3-C4-O6-C7 179°; C4-O6-C7-C8 92°; O6-C7-C8-C9 5°; O6-C7-N10-C11 82°     1.09